Bonds broken and formed (computed, isolated molecules, 298.15 K, bond dissociation enthalpies in kJ/mol, ±2 kJ/mol):

CNC(=O)C(N)C(F)F + ammonia, N → hydrazine, NN + CNC(=O)CC(F)F: ΔH 129.3 kJ/mol
  broken: N-C in CNC(=O)C(N)C(F)F 366.0, N-H in ammonia, N 448.6
  formed: N-N in hydrazine, NN 273.5, C-H in CNC(=O)CC(F)F 411.8